Computed conformers (isolated molecules, atoms numbered as in the SMILES, hydrogens last, ±0.1 kcal/mol):

**NCN1CCCC1=O**

conformer,shape,energy above the lowest (kcal/mol)
1,H9-N1-C2-N3 -62°; N1-C2-N3-C4 -81°,0.00
2,H9-N1-C2-N3 -78°; N1-C2-N3-C4 -70°,0.44
3,H9-N1-C2-N3 60°; N1-C2-N3-C4 81°,0.60
4,H9-N1-C2-N3 -166°; N1-C2-N3-C4 69°,0.79

**NN1C[C@H](Cc2ccccc2)CC1=O**

conformer,shape,energy above the lowest (kcal/mol)
1,H15-N1-N2-C3 -110°; C3-C4-C5-C6 61°; C4-C5-C6-C7 -101°,0.00
2,H15-N1-N2-C3 135°; C3-C4-C5-C6 177°; C4-C5-C6-C7 101°,0.22
3,H15-N1-N2-C3 113°; C3-C4-C5-C6 67°; C4-C5-C6-C7 -104°,0.27
4,H15-N1-N2-C3 113°; C3-C4-C5-C6 -180°; C4-C5-C6-C7 -74°,0.33

**NN1C[C@H](Cl)CC1=O**

conformer,shape,energy above the lowest (kcal/mol)
1,H9-N1-N2-C3 -139°,0.00
2,H9-N1-N2-C3 129°,0.20